**Geometry, calculated (isolated molecules, Å, at the energy minimum)**

**O=S(=O)(NC1(/C=N/O)CCOCC1)c1cncnc1, C10H14N4O4S**

33
C10H14N4O4S
S 0.557 -2.168 -0.284
H -1.686 2.123 -2.002
C 2.107 -1.812 1.954
O 0.303 -3.503 0.152
H 2.893 -0.646 -1.108
C -2.218 0.490 0.779
N -0.681 -1.293 0.333
C 0.085 0.948 0.018
N 4.038 -0.426 0.609
H -1.819 0.639 1.784
H -1.434 -1.913 0.600
H -2.159 2.587 0.258
H 1.360 -2.370 2.505
H 0.456 1.104 1.031
H -2.974 -0.299 0.827
N 0.650 1.505 -0.975
C -1.098 0.034 -0.166
C 1.956 -1.564 0.595
O -3.415 1.570 -1.023
C -1.643 -0.000 -1.596
N 3.169 -1.378 2.626
H -2.342 -0.837 -1.657
H -3.710 2.039 0.914
O 0.786 -1.861 -1.657
H -2.866 1.175 -2.920
C 2.962 -0.860 -0.050
O 1.731 2.280 -0.549
C -2.880 1.760 0.268
H 4.943 -0.353 2.452
H 2.075 2.637 -1.372
H -0.838 -0.181 -2.305
C -2.383 1.281 -1.952
C 4.077 -0.707 1.910

Rotational constants (GHz): 0.609, 0.258, 0.224

**O=S(=O)(N[C@@]1(C[C@@H]2CCc3nc[nH]c3S2)CO1)[C@@H]1CCOC1, C13H19N3O4S2**

41
C13H19N3O4S2
C -0.003 4.422 -1.279
N 0.272 -5.541 -1.373
H 1.243 6.176 -1.737
H -1.437 -3.326 -2.234
H 2.087 -6.550 -0.912
C -1.484 -0.541 0.904
O 2.121 4.867 -0.452
H 1.578 4.117 1.401
C -1.552 -3.779 -1.246
H -2.851 -2.167 -0.659
C -2.010 -2.724 -0.241
C -0.264 -4.395 -0.823
C -0.052 0.465 2.812
C 1.404 -5.736 -0.745
H -2.313 -4.554 -1.345
S 0.394 -2.488 1.137
H -0.465 3.389 0.604
H 0.937 0.817 3.075
H 2.409 2.997 0.299
O -1.089 1.500 -1.276
C 0.959 5.541 -0.903
C -0.920 -1.717 0.121
C 0.574 -3.906 0.141
H -2.358 -3.203 0.677
O 1.352 1.550 -1.730
N 0.603 0.837 0.485
H -1.046 4.724 -1.295
C 1.675 3.796 0.360
S 0.252 1.747 -0.840
H 2.448 -4.691 0.782
H -2.045 -0.901 1.768
H -2.167 0.003 0.252
C -0.424 0.414 1.397
H -0.443 -1.355 -0.792
H 1.319 0.150 0.287
H -0.541 -0.204 3.507
O -0.906 1.458 2.226
C 0.289 3.389 -0.181
H 0.267 4.024 -2.257
N 1.644 -4.768 0.186
H 0.542 6.163 -0.102

Rotational constants (GHz): 0.566, 0.120, 0.116

**O=S(=O)(N[C@@]1(C[C@@H]2CCc3nc[nH]c3S2)CO1)[C@H]1CCOC1, C13H19N3O4S2**

41
C13H19N3O4S2
C -1.316 3.756 -1.209
H -1.114 -0.231 -1.252
H 0.757 -2.856 -1.073
H 2.571 0.138 0.895
C -1.539 1.234 0.239
C 1.074 -3.686 -0.449
H 3.067 -4.479 -0.054
C 1.405 -3.792 1.930
H -1.918 0.540 0.988
S -0.717 2.519 1.249
S -0.759 -2.312 1.144
O 1.593 -0.680 -0.806
C -2.321 2.760 -1.672
H 1.142 -3.334 2.880
H 1.673 -4.840 2.104
C 1.897 0.401 0.087
H 0.861 -1.000 1.941
C 0.298 -3.726 0.875
H -0.104 1.209 -1.376
N 0.209 4.794 -0.030
O 2.486 -3.088 1.354
C -0.560 0.510 -0.675
H 0.920 -4.606 -1.008
H -1.916 2.194 -2.515
C -2.723 1.817 -0.536
O -1.625 -2.167 0.017
H 2.059 1.361 -0.384
N 0.194 -0.980 1.184
N -0.916 4.858 -1.938
H -3.297 0.982 -0.942
H 0.504 6.365 -1.453
C 0.561 -0.182 0.055
H -0.400 -4.559 0.948
O -1.282 -2.464 2.463
H -3.367 2.345 0.168
H 0.844 5.058 0.701
H 3.071 -2.772 -0.572
H -3.204 3.277 -2.048
C 2.535 -3.524 -0.003
C -0.629 3.703 -0.027
C -0.015 5.457 -1.201

Rotational constants (GHz): 0.585, 0.138, 0.129

**O=S(=O)(N[C@@]1(C[C@H]2CCc3nc[nH]c3S2)CO1)[C@@H]1CCOC1, C13H19N3O4S2**

41
C13H19N3O4S2
C -1.795 -0.095 0.405
C 0.532 2.290 1.548
O 2.513 1.492 -2.972
N 0.778 1.131 -0.635
H -2.152 -0.185 2.516
C -1.532 1.399 0.252
N -3.224 -3.969 1.524
H 3.244 2.059 0.026
C 3.675 1.671 -0.893
H -1.370 -2.463 2.921
H -2.065 1.956 1.023
H 2.409 -0.548 -3.055
H -1.230 -0.654 -0.343
S 1.712 -0.182 -0.341
H 3.936 -0.525 -0.809
O 1.951 -0.216 1.068
C -4.361 -4.033 0.878
C -3.650 -1.979 0.566
S -3.562 -0.330 0.011
C 3.075 0.226 -2.685
H -0.641 -2.563 1.330
C -2.766 -2.680 1.338
H -5.476 -2.655 -0.294
H -1.910 1.746 -0.715
C 3.240 0.230 -1.170
H 1.593 2.173 1.709
C -1.452 -0.622 1.799
H 4.060 0.116 -3.151
O 1.172 -1.328 -1.003
H -0.086 2.366 2.434
H 4.758 1.714 -0.802
C 3.185 2.439 -2.138
C -1.487 -2.147 1.884
H 0.462 1.174 -1.596
H 4.024 2.872 -2.684
H -5.004 -4.893 0.815
H 2.471 3.221 -1.893
C -0.070 1.762 0.330
H -0.448 -0.282 2.058
O 0.163 3.162 0.472
N -4.670 -2.851 0.270

Rotational constants (GHz): 0.522, 0.138, 0.128

**O=S(=O)(N[C@@]1(CO)C[C@@H]2Nc3cc[nH]c3[C@H]2C1)c1cncnn1, C13H16N6O3S**

39
C13H16N6O3S
H -0.186 -1.665 1.486
N -0.945 1.414 0.256
N -4.547 0.295 2.474
H -1.808 0.308 2.614
C -4.828 0.529 -0.203
C 1.250 0.530 0.841
C 2.116 -0.416 0.029
H -0.780 2.046 1.027
O -0.988 -0.203 2.630
N 4.801 -0.344 0.065
H 1.324 0.418 1.920
C -3.671 0.945 0.468
H -4.912 0.611 -1.278
H 2.161 -0.863 -3.208
C -0.010 -0.583 -1.021
H -0.162 -1.655 -0.882
C -5.635 -0.063 1.804
C 3.526 -0.313 -0.442
C 5.655 -0.758 -0.927
C 4.926 -1.083 -2.055
H -1.792 -1.160 0.970
O -2.423 1.152 -1.734
N 2.277 -1.107 -2.234
S -2.354 1.746 -0.440
N -3.538 0.819 1.775
H 5.094 0.027 0.948
H 1.530 0.763 -1.622
C 3.577 -0.809 -1.726
N -5.834 0.015 0.481
H -6.436 -0.471 2.403
C -0.186 0.144 0.348
H -0.710 -0.228 -1.768
O -2.569 3.140 -0.246
H 6.719 -0.749 -0.775
H 1.950 -1.440 0.397
C 1.442 -0.297 -1.339
C -0.837 -0.798 1.365
H 1.469 1.564 0.575
H 5.334 -1.460 -2.976

Rotational constants (GHz): 0.688, 0.118, 0.112

**O=S(=O)(NC1(CO)CCCCC1)[C@@]12CCCC[C@@H]1CSC2, C15H27NO3S2**

48
C15H27NO3S2
C -2.725 -1.177 -3.862
H 0.300 -1.747 -2.260
C 1.845 1.539 3.783
N -0.728 -0.069 -0.273
C -1.428 -1.024 -1.187
H 2.399 2.481 3.772
H 1.718 1.269 4.832
O 0.124 -1.041 1.899
H 3.641 0.367 3.510
C -1.669 -2.365 -0.476
H -1.409 0.322 0.371
H -0.807 -1.966 -4.470
S 3.274 2.590 -0.331
H -0.715 -2.880 -0.346
C 3.712 1.895 1.291
C 1.451 1.011 0.859
H -4.463 -0.460 -2.791
C 0.482 1.749 3.133
H -0.133 0.863 3.287
O 1.379 -1.407 -0.189
H -3.344 -0.269 -0.578
C 1.808 1.536 -0.536
H -0.334 -0.207 -2.820
H 2.149 -0.513 3.224
H -2.498 -0.182 -4.259
C -3.554 -1.029 -2.592
O -2.336 -2.199 0.761
H -1.636 -2.936 -3.276
C 0.619 2.037 1.640
H 4.751 1.573 1.283
H -2.531 0.693 -1.818
H 1.132 2.993 1.501
H -2.305 -2.995 -1.094
C -1.419 -1.906 -3.570
H 3.221 -0.174 1.088
C 2.788 0.705 1.572
S 0.570 -0.546 0.619
H -0.359 2.153 1.167
H 0.996 2.128 -0.953
H 3.600 2.673 2.043
H -0.031 2.588 3.603
H -3.293 -1.705 -4.628
C -0.620 -1.204 -2.473
H -3.876 -2.014 -2.248
C 2.643 0.447 3.074
H -1.667 -1.985 1.422
C -2.758 -0.328 -1.497
H 2.037 0.716 -1.212

Rotational constants (GHz): 0.516, 0.174, 0.152